## Calculated geometry (isolated molecules, Å, at the energy minimum)

### CN(C)[C@@H]1CO[C@@H](C=O)N(C(F)(F)F)[C@@H]1S, C8H13F3N2O2S

Rotational constants (GHz): 0.752, 0.365, 0.299

29
CN(C)[C@@H]1CO[C@@H](C=O)N(C(F)(F)F)[C@@H]1S C8H13F3N2O2S
H -0.41 -0.29 1.48
C -0.97 2.31 1.48
N -0.76 -1.13 -0.99
H -1.73 0.54 -0.32
F -2.88 -0.80 -1.69
C 0.14 0.31 0.74
C 1.16 1.75 2.38
O 0.98 -3.63 -2.59
H 0.56 2.18 -0.94
H -1.55 2.42 0.57
C -1.73 -1.40 -1.98
S -0.07 1.40 -1.84
F -1.96 -2.72 -2.05
H 2.04 -0.51 1.41
C 0.52 -3.20 -1.56
H 0.79 1.13 3.21
O 1.27 -1.69 -0.00
C -0.71 0.26 -0.55
H 2.07 0.21 -0.22
H 2.18 1.45 2.15
F -1.37 -1.01 -3.22
H -0.79 3.31 1.88
H -1.56 1.75 2.22
C 1.48 -0.38 0.49
N 0.32 1.68 1.20
H 1.19 2.79 2.72
H 1.11 -1.17 -1.99
H 0.11 -3.84 -0.77
C 0.57 -1.72 -1.21

### CN(C)[C@@H]1CO[C@H](C=O)N(C(F)(F)F)[C@H]1S, C8H13F3N2O2S

Rotational constants (GHz): 0.624, 0.412, 0.370

29
CN(C)[C@@H]1CO[C@H](C=O)N(C(F)(F)F)[C@H]1S C8H13F3N2O2S
H 2.31 -1.99 0.01
H -0.60 0.32 -2.76
F -1.69 0.33 2.93
C -1.45 2.69 0.75
N 1.35 -0.71 -1.43
H -0.32 -1.87 -1.48
O -2.43 3.17 1.24
H 0.45 -1.46 0.95
F 0.34 -0.38 2.93
C -0.36 -0.95 0.43
H -1.98 -0.28 -1.80
N -0.46 0.40 0.97
H -2.42 0.82 0.29
C -0.48 0.51 2.37
H 2.96 0.59 -1.47
C -0.05 -0.89 -1.08
C 2.16 -1.87 -1.08
H 2.16 0.54 0.11
C -0.96 0.12 -1.75
O -0.98 1.37 -1.08
H -0.53 3.26 0.57
S -1.87 -2.00 0.63
H 1.39 1.38 -1.25
H 3.14 -1.76 -1.53
F -0.08 1.73 2.75
H 1.69 -2.78 -1.46
C 1.99 0.51 -0.97
H -1.86 -2.03 1.96
C -1.41 1.25 0.24

### CN(C)[C@@H]1CO[C@H](CN)[C@H](Cl)C1, C8H17ClN2O

Rotational constants (GHz): 1.082, 0.550, 0.407

29
CN(C)[C@@H]1CO[C@H](CN)[C@H](Cl)C1 C8H17ClN2O
H 0.81 -1.67 1.54
C 1.97 0.04 -0.36
H 0.15 -3.55 0.07
H -2.71 1.67 -1.41
H 1.66 -4.12 0.21
N -1.49 1.41 0.32
C -0.42 0.75 -0.41
H -1.01 3.36 -0.40
H 2.26 -1.94 -1.13
H 2.44 -2.23 1.29
Cl 3.54 0.19 0.50
H -3.51 1.88 0.15
H 2.16 0.41 -1.36
C -2.77 1.30 -0.38
C 0.92 0.89 0.32
H -0.32 1.19 -1.42
H -0.98 -1.16 0.40
C -0.74 -0.74 -0.58
H 1.26 1.92 0.32
C 1.46 -2.19 0.84
H -0.34 2.95 1.19
H -2.06 3.29 1.03
H 0.79 0.58 1.36
N 0.96 -3.55 0.68
C 1.55 -1.42 -0.48
H -3.11 0.27 -0.40
H -1.59 -0.89 -1.23
C -1.20 2.82 0.54
O 0.33 -1.44 -1.20

### CN(C)[C@@H]1CO[C@@H](NO)[C@]2(F)CC[C@@H]12, C9H17FN2O2

Rotational constants (GHz): 1.141, 0.506, 0.387

31
CN(C)[C@@H]1CO[C@@H](NO)[C@]2(F)CC[C@@H]12 C9H17FN2O2
N -0.74 -0.60 1.98
C 0.15 -1.63 2.49
H 1.10 -1.21 2.86
C -0.12 0.12 0.87
H -2.05 0.58 0.05
H -1.35 1.93 0.98
H 0.58 -1.81 -2.66
C 1.35 -1.79 -0.59
C 1.31 -1.27 -2.06
H 2.24 -1.17 -2.61
C 0.73 0.02 -1.49
H -1.19 0.43 -2.35
H -0.34 -2.14 3.31
H 1.13 -2.84 -0.42
O -0.66 1.81 -0.89
H -1.48 -0.29 3.90
F 1.82 0.80 -1.08
H -0.72 -1.25 -0.62
C -1.09 0.30 3.07
C 0.21 -0.78 -0.30
O -0.84 2.74 -3.41
C -1.13 1.13 0.28
H 0.38 -2.35 1.72
N 0.17 1.79 -3.06
H -1.87 1.00 2.77
H -0.23 0.88 3.44
C -0.31 0.98 -2.00
H -1.11 3.14 -2.57
H 2.28 -1.52 -0.10
H 0.97 2.33 -2.73
H 0.78 0.66 1.20

### CN(C)[C@@H]1CO[C@@H](NO)[C@]2(F)CC[C@H]12, C9H17FN2O2

Rotational constants (GHz): 1.165, 0.494, 0.400

31
CN(C)[C@@H]1CO[C@@H](NO)[C@]2(F)CC[C@H]12 C9H17FN2O2
H 2.59 0.27 2.95
C 1.64 0.51 2.48
N -2.30 0.03 -2.64
C 0.05 1.00 0.14
H 1.78 1.44 1.93
H 0.41 -1.74 -0.62
H -3.13 0.33 -2.15
C 1.24 -1.82 2.33
H -2.66 -1.84 -2.50
H 1.60 0.39 -1.29
H 0.89 0.68 3.27
H 0.42 -1.84 3.08
N 1.27 -0.57 1.58
H -0.09 1.86 0.79
O -2.59 -1.23 -3.24
O -1.56 -1.11 -0.74
C -0.43 -1.46 0.04
C 1.20 1.30 -0.85
C -0.02 -0.30 0.94
H -0.81 -0.19 1.70
C 0.17 2.00 -1.76
H -0.72 -2.33 0.62
H 1.12 -2.67 1.67
H -0.35 -0.49 -2.27
H 2.03 1.90 -0.47
C -1.23 -0.13 -1.72
C -0.91 1.19 -1.04
H 2.18 -1.93 2.86
H 0.24 1.87 -2.84
H 0.07 3.05 -1.51
F -2.09 1.84 -0.74

### CN(C)[C@@H]1CO[C@@H]2CCCC[C@@H]([N+](=O)[O-])[C@H]12, C11H20N2O3

Rotational constants (GHz): 0.674, 0.553, 0.370

36
CN(C)[C@@H]1CO[C@@H]2CCCC[C@@H]([N+](=O)[O-])[C@H]12 C11H20N2O3
O -2.00 0.93 0.62
H -2.84 1.17 -1.22
N -0.30 0.63 -2.00
C -0.27 0.72 2.24
H -0.96 1.28 2.87
C 0.60 -0.19 3.10
H 0.03 -1.08 3.38
H 0.34 1.46 1.72
H 2.48 0.29 2.19
H 2.77 -1.72 0.83
H 0.13 1.99 -0.45
C 1.07 -0.72 0.02
C 1.91 -0.61 2.43
H -1.09 2.57 -1.58
N 1.56 -1.37 -1.25
C -1.13 -0.02 1.23
H -3.17 -0.40 -0.45
C -2.41 0.37 -0.62
H -0.70 -1.85 0.16
H -1.40 -1.09 -1.85
O 0.92 -2.30 -1.71
H -1.70 1.06 -3.55
H -0.67 -0.37 -3.79
C -0.69 0.64 -3.39
H 0.02 1.25 -3.96
C 1.77 -1.45 1.17
H 0.61 2.49 -2.08
H 1.44 0.30 -0.07
C -1.15 -0.25 -1.21
O 2.63 -0.97 -1.69
C -0.16 1.99 -1.50
H 0.84 0.33 4.02
C -0.45 -0.79 0.07
H -1.75 -0.74 1.79
H 2.50 -1.17 3.15
H 1.23 -2.38 1.38